## Calculated geometry and vibrations (gas phase, Å, at the energy minimum)

### CP(C)[C@H]1C[C@H](O[C@@H]2CC[C@H]3C[C@@H](O)N[C@@H]32)CCSCO1, C15H28NO3PS

49
CP(C)[C@H]1C[C@H](O[C@@H]2CC[C@H]3C[C@@H](O)N[C@@H]32)CCSCO1 C15H28NO3PS
H 0.8168 0.8125 2.5419
C 0.1569 -3.2574 0.0926
C 0.7514 -1.9057 -0.2204
H 2.7978 3.6559 -0.4097
H 1.5762 -2.0556 -2.2519
S 2.4704 3.1227 1.9097
H -2.3752 4.3846 -2.2493
H 3.4031 1.0296 2.3023
C 0.5362 0.3734 0.4383
N -0.3330 -3.6347 1.4090
H -0.2418 -5.8934 2.1882
H -1.7162 -2.5080 -0.5176
H -1.1695 -5.4869 -0.8966
C 0.6159 -1.8706 -1.7712
H 1.7521 -0.5264 1.9174
C 1.9635 3.7308 0.2844
H 1.1642 0.5034 -0.4487
C -0.9077 5.5300 0.0320
H 0.8731 -4.0184 -0.2388
H -0.0533 5.5719 -0.6441
H -0.7435 3.6799 -2.2337
H 0.2887 -0.8757 -2.0726
H -0.8270 -2.8384 1.7967
H -1.3487 1.0945 1.1434
C 1.4158 0.4873 1.6885
H 3.1289 1.2473 0.5818
O -0.7052 -5.9706 1.3504
H -2.7317 -4.7255 -0.5640
C -0.2582 2.8108 0.4692
C -1.2963 -4.7098 1.1123
H 1.7269 4.7842 0.4531
O 0.9088 3.0314 -0.3309
H -0.5877 5.7790 1.0438
H 0.0715 -3.8325 -2.5916
H -2.1819 2.6488 -2.0451
C -1.6590 -4.6478 -0.4014
H -1.6367 6.2768 -0.2802
H -0.0183 3.0403 1.5108
O -0.0616 -0.9224 0.4003
H 1.7881 -1.7946 0.1090
H -1.1441 -2.5975 -2.9027
H -2.1708 -4.5804 1.7548
C -0.6356 1.3407 0.3539
C -1.7435 3.6158 -1.8048
P -1.7108 3.8785 0.0124
H -1.1361 1.1485 -0.5976
C -1.0506 -3.3208 -0.8241
C -0.4322 -2.9630 -2.1658
C 2.6699 1.3574 1.5663

Frequencies (harmonic, cm-1): 21, 24, 36, 52, 69, 74, 92, 106, 134, 150, 160, 167, 192, 203, 215, 224, 247, 260, 274, 283, 288, 317, 337, 365, 370, 396, 410, 448, 466, 490, 514, 520, 571, 607, 631, 667, 680, 688, 727, 729, 748, 770, 793, 811, 831, 839, 851, 858, 870, 880, 902, 909, 919, 946, 954, 969, 970, 975, 982, 999, 1042, 1048, 1057, 1070, 1079, 1096, 1108, 1121, 1134, 1141, 1148, 1164, 1176, 1185, 1231, 1236, 1245, 1258, 1261, 1267, 1268, 1281, 1287, 1303, 1310, 1313, 1317, 1322, 1325, 1345, 1348, 1355, 1361, 1372, 1382, 1395, 1397, 1406, 1408, 1419, 1426, 1457, 1466, 1466, 1471, 1478, 1480, 1483, 1484, 1488, 1492, 1497, 1510, 3006, 3020, 3027, 3030, 3032, 3033, 3034, 3034, 3035, 3038, 3042, 3043, 3050, 3061, 3064, 3080, 3091, 3100, 3102, 3112, 3117, 3118, 3122, 3123, 3124, 3131, 3511, 3826
Zero-point energy: 1120 kJ/mol
Entropy at 298.15 K (vibrations below 60 cm^-1 counted as 60): 653.1 J/(mol K)
Rotational constants (GHz): 0.461, 0.121, 0.107

### CS(=O)(=O)c1ocnc1CN, C5H8N2O3S

19
CS(=O)(=O)c1ocnc1CN C5H8N2O3S
C 1.0310 0.7263 -0.2293
O -1.1481 -0.5941 2.7030
C 0.4346 1.2779 -1.4822
O 1.4825 -0.2363 1.7176
H -2.4336 -2.1822 0.6868
H -1.2788 -1.7072 -0.6067
H -0.9491 0.7677 -2.8782
H -1.5483 0.8083 -1.3629
C 0.4818 0.0838 0.8366
C -1.4127 -1.8832 0.4576
N -0.7456 0.5367 -1.9162
C 2.5867 0.2547 1.1350
H 1.2053 1.1908 -2.2462
H 3.5131 0.1237 1.6649
S -1.1488 -0.3585 1.2958
N 2.3980 0.8313 -0.0051
O -2.0182 0.6253 0.7205
H -0.7055 -2.6133 0.8415
H 0.2558 2.3484 -1.3326

Frequencies (harmonic, cm-1): 41, 99, 119, 176, 198, 240, 248, 284, 323, 336, 355, 417, 472, 513, 578, 647, 668, 710, 787, 875, 896, 950, 982, 991, 1005, 1054, 1101, 1165, 1166, 1188, 1223, 1276, 1332, 1345, 1354, 1390, 1443, 1458, 1473, 1499, 1540, 1626, 1667, 3002, 3054, 3102, 3163, 3174, 3284, 3509, 3598
Zero-point energy: 377 kJ/mol
Entropy at 298.15 K (vibrations below 60 cm^-1 counted as 60): 423.2 J/(mol K)
Rotational constants (GHz): 1.371, 0.991, 0.669

### COC(=O)N1CCO[C@H](C#N)C1, C7H10N2O3

22
COC(=O)N1CCO[C@H](C#N)C1 C7H10N2O3
O 2.1267 0.1410 0.3556
H -3.3212 0.8343 -0.5588
C 0.0338 -0.9212 -0.9371
H -1.2145 1.4217 -1.6527
C -1.2428 -2.0625 0.8413
H 3.6202 1.5764 0.4920
H -1.3111 -2.5845 -1.1833
H 0.9065 -1.4722 -0.6049
C -1.2471 -1.6750 -0.5884
H -1.1449 2.0734 -0.0019
O -2.3926 -0.9187 -0.9049
N -1.2305 -2.3593 1.9585
C -1.1880 1.1613 -0.5898
H 2.9889 0.9913 2.0407
N -0.0017 0.3765 -0.3038
O 1.0797 2.1107 0.7009
H 0.0645 -0.8145 -2.0259
C 1.0724 0.9753 0.2826
C -2.4095 0.3416 -0.2334
H -2.4516 0.1806 0.8475
C 3.2574 0.7041 1.0282
H 4.0055 -0.0801 1.0377

Frequencies (harmonic, cm-1): 13, 78, 113, 131, 151, 173, 184, 268, 274, 340, 354, 379, 421, 511, 555, 585, 634, 735, 779, 817, 847, 879, 948, 987, 1015, 1054, 1072, 1124, 1152, 1171, 1191, 1225, 1250, 1278, 1282, 1323, 1339, 1362, 1381, 1408, 1424, 1459, 1489, 1495, 1496, 1507, 1508, 1514, 1779, 2288, 3016, 3022, 3036, 3069, 3101, 3137, 3146, 3154, 3165, 3179
Zero-point energy: 465 kJ/mol
Entropy at 298.15 K (vibrations below 60 cm^-1 counted as 60): 440.8 J/(mol K)
Rotational constants (GHz): 1.555, 0.689, 0.572

### O=C(O[C@H]1CCCS1)c1ccccc1, C11H12O2S

26
O=C(O[C@H]1CCCS1)c1ccccc1 C11H12O2S
H 1.7014 -0.5111 0.5976
C 1.0268 1.6548 3.7271
H -2.6708 -2.0460 -3.3036
H -1.2312 1.4199 -2.0552
C -0.4795 1.1192 0.3360
H -0.3058 -2.5092 -3.4728
H 2.7500 0.6937 4.5722
C 1.5194 0.0910 1.4745
H -0.6464 2.4327 2.6092
C 0.1964 1.7572 2.6200
H 0.7015 -0.1426 -2.9952
O -1.4333 1.8564 0.3116
C -1.0252 0.3793 -1.8246
C -0.3570 -0.3931 -2.9439
O -0.1330 0.3283 -0.6979
S -2.5891 -0.4667 -1.4866
C 2.3481 -0.0080 2.5850
H -0.8294 -0.1125 -3.8861
C 0.4425 0.9762 1.4919
C -0.6094 -1.8656 -2.6482
H 0.8368 2.2598 4.6017
H -0.0475 -2.1577 -1.7610
C -2.1039 -1.9871 -2.3759
C 2.1033 0.7728 3.7097
H -2.3479 -2.8482 -1.7592
H 3.1834 -0.6936 2.5737

Frequencies (harmonic, cm-1): 30, 42, 76, 84, 125, 168, 209, 248, 309, 384, 409, 410, 453, 494, 506, 601, 625, 684, 698, 699, 718, 759, 820, 857, 858, 866, 903, 918, 953, 958, 1000, 1004, 1014, 1019, 1047, 1055, 1064, 1096, 1128, 1158, 1175, 1190, 1194, 1233, 1271, 1301, 1312, 1336, 1347, 1349, 1368, 1378, 1481, 1486, 1491, 1507, 1530, 1633, 1653, 1777, 3058, 3059, 3066, 3108, 3118, 3130, 3133, 3184, 3196, 3205, 3216, 3221
Zero-point energy: 551 kJ/mol
Entropy at 298.15 K (vibrations below 60 cm^-1 counted as 60): 464.7 J/(mol K)
Rotational constants (GHz): 1.500, 0.322, 0.291

### NCO/C=C/C(=O)O, C4H7NO3

15
NCO/C=C/C(=O)O C4H7NO3
H -1.0712 0.7906 0.7060
H 0.0929 -0.9636 1.7013
C 0.1142 -0.1610 -0.8002
H 2.1174 -2.1856 1.8125
C -1.9118 1.1364 -1.2406
C -0.9143 0.5698 -0.3365
H 1.0627 0.5229 1.5511
H 0.2288 -0.3502 -1.8574
H 3.0077 -0.8138 1.6787
C 1.0355 -0.5471 1.3470
O -1.7050 0.8377 -2.5469
H -2.4227 1.2708 -3.0238
O -2.8465 1.8131 -0.8851
O 1.0902 -0.7291 -0.0873
N 2.1221 -1.1908 1.9813

Frequencies (harmonic, cm-1): 66, 93, 134, 175, 242, 313, 366, 404, 510, 565, 570, 678, 749, 804, 852, 919, 952, 954, 1003, 1198, 1209, 1241, 1260, 1300, 1360, 1397, 1399, 1425, 1528, 1672, 1684, 1794, 3055, 3113, 3219, 3242, 3540, 3630, 3788
Zero-point energy: 313 kJ/mol
Entropy at 298.15 K (vibrations below 60 cm^-1 counted as 60): 379.0 J/(mol K)
Rotational constants (GHz): 6.890, 0.824, 0.742

### NCO/C=C\C(=O)O, C4H7NO3

15
NCO/C=C\C(=O)O C4H7NO3
C 1.3240 -2.0771 -0.5997
H -0.1132 2.5028 -0.3243
H 0.1229 -1.4925 -2.3080
H -1.1857 1.1718 2.0506
H 0.6491 2.3567 1.1280
O -0.4582 -0.0409 0.6248
C -0.5080 -0.3477 -0.6940
H -2.0017 1.3142 0.4752
C -1.0385 1.2419 0.9788
H -1.2489 0.1960 -1.2708
C 0.2652 -1.2801 -1.2608
N -0.2479 2.3726 0.6668
O 1.5442 -1.8488 0.7088
O 1.9735 -2.8915 -1.2002
H 0.9234 -1.1774 1.0249

Frequencies (harmonic, cm-1): 35, 69, 113, 179, 308, 361, 378, 424, 499, 598, 666, 728, 749, 794, 831, 862, 926, 959, 975, 1068, 1171, 1244, 1273, 1313, 1388, 1400, 1426, 1450, 1514, 1678, 1689, 1816, 3077, 3151, 3165, 3234, 3541, 3635, 3691
Zero-point energy: 313 kJ/mol
Entropy at 298.15 K (vibrations below 60 cm^-1 counted as 60): 379.0 J/(mol K)
Rotational constants (GHz): 5.352, 1.002, 0.931